**Geometry, calculated (isolated molecules, Å, at the energy minimum)**

43
C14H24N4S
C 2.35 -1.40 -0.08
H -0.10 -0.72 -1.67
H 1.94 -0.55 -0.63
C -1.38 1.32 2.30
H 1.74 -3.38 0.48
C 2.99 -0.90 1.16
C 0.28 -2.04 1.29
C -0.70 1.90 -2.76
C -0.93 -0.09 -1.34
N 2.71 0.25 1.79
N 3.91 -1.53 1.87
H -0.78 3.37 -0.69
H -2.22 -1.11 -2.78
H -2.31 -0.07 0.29
H 0.17 2.36 -3.24
H -2.88 0.40 -2.15
H -1.47 1.76 3.29
C -0.90 -0.12 2.41
S -0.29 2.43 1.37
C -0.38 1.37 -1.33
C -1.96 -0.10 -2.47
H -1.47 2.68 -2.69
N 4.17 -0.73 2.94
H -0.49 -2.81 1.40
H -0.46 0.13 -4.00
C -0.97 2.36 -0.31
H 0.70 1.36 -1.18
H 0.40 0.02 0.77
H 0.82 -2.02 2.24
H -1.71 -0.74 2.79
H -2.37 1.39 1.84
H 0.73 -2.64 -0.75
H -0.09 -0.17 3.14
H -2.05 2.25 -0.23
H 2.04 0.98 1.57
C -0.38 -0.68 1.09
C 1.25 -2.45 0.19
N 3.46 0.34 2.91
H -1.93 1.03 -4.36
C -1.45 -0.65 -0.02
H -1.82 -1.66 -0.20
H 3.12 -1.84 -0.70
C -1.27 0.72 -3.55

Structure: C(Cc1nnn[nH]1)C[C@@H]1CCSC[C@@H]2CCC[C@@H]2C1

43
C14H24N4S
H -1.94 3.29 1.01
H 1.98 0.95 -0.02
H -1.35 0.28 -2.47
H -2.47 -1.09 1.99
C 1.37 -1.08 0.11
H -0.51 0.67 -0.46
H 2.27 -3.48 -0.87
C 2.67 -3.10 0.08
H 0.93 -1.12 -0.90
C -1.06 0.53 1.60
H 3.61 -3.62 0.27
C -1.34 2.41 -2.25
H 3.38 -1.23 0.87
H -0.48 0.07 2.40
N -0.35 1.36 -3.90
H 2.15 -3.15 2.16
H -0.37 -3.28 -0.54
C 0.01 2.53 0.42
C -0.10 1.01 0.49
S -1.85 -1.51 -0.28
H 1.18 -4.26 1.21
H -2.56 1.69 -0.70
H -1.57 1.38 2.05
H -2.96 3.30 -1.25
H 1.66 0.42 1.62
H 0.36 -1.70 1.95
H -1.08 4.29 -0.13
C -1.30 3.26 0.13
C 0.63 -2.13 0.98
H -1.14 -3.37 1.04
C -0.63 -2.70 0.34
N -0.76 3.31 -3.00
C 1.29 0.36 0.59
C -2.13 2.64 -1.01
H -3.05 0.10 0.85
N -0.15 2.63 -4.01
H 3.31 -1.23 -0.89
C 2.81 -1.59 0.01
C 1.65 -3.28 1.20
H 0.72 2.78 -0.37
C -2.16 -0.46 1.16
N -1.10 1.20 -2.80
H 0.43 2.92 1.35

Structure: C(Cc1nnn[nH]1)C[C@@H]1CCSC[C@H]2CCC[C@@H]2C1